## Calculated conformers (gas phase, atoms numbered as in the SMILES, hydrogens last, from a machine-learned potential, ±0.1 kcal/mol)

### O=C(Nc1cccc2c1CCC2)c1ccncc1

conformer: shape | energy above the lowest (kcal/mol)
1: O1-C2-N3-C4 1°; C2-N3-C4-C5 -6°; O1-C2-C13-C14 -24° | 0.00
2: O1-C2-N3-C4 5°; C2-N3-C4-C5 123°; O1-C2-C13-C14 158° | 1.16
3: O1-C2-N3-C4 167°; C2-N3-C4-C5 131°; O1-C2-C13-C14 143° | 2.06
4: O1-C2-N3-C4 168°; C2-N3-C4-C5 125°; O1-C2-C13-C14 -31° | 2.65
5: O1-C2-N3-C4 -162°; C2-N3-C4-C5 38°; O1-C2-C13-C14 37° | 2.97

### O=C(Nc1cccc2c1NC2)NC1CCCCC1

1: O1-C2-N3-C4 -159°; C2-N3-C4-C5 126°; O1-C2-N12-C13 -4°; C2-N12-C13-C14 -78°; N12 on C13 axial | 0.00
2: O1-C2-N3-C4 -3°; C2-N3-C4-C5 -144°; O1-C2-N12-C13 -8°; C2-N12-C13-C14 66°; N12 on C13 equatorial; hydrogen bond N10-H···O1 2.24 Å | 1.93
3: O1-C2-N3-C4 -4°; C2-N3-C4-C5 -17°; O1-C2-N12-C13 11°; C2-N12-C13-C14 -163°; N12 on C13 equatorial | 3.03
4: O1-C2-N3-C4 -170°; C2-N3-C4-C5 -64°; O1-C2-N12-C13 1°; C2-N12-C13-C14 63°; N12 on C13 equatorial | 4.24
5: O1-C2-N3-C4 3°; C2-N3-C4-C5 146°; O1-C2-N12-C13 11°; C2-N12-C13-C14 73°; hydrogen bond N10-H···O1 2.23 Å | 6.15

### O=C(Nc1cccc2c1NCC2)c1nccnn1

1: O1-C2-N3-C4 3°; C2-N3-C4-C5 140°; O1-C2-C13-N14 5°; hydrogen bond N10-H···O1 1.95 Å | 0.00
2: O1-C2-N3-C4 -2°; C2-N3-C4-C5 -140°; O1-C2-C13-N14 174°; hydrogen bond N10-H···O1 1.95 Å | 1.48
3: O1-C2-N3-C4 2°; C2-N3-C4-C5 7°; O1-C2-C13-N14 -3° | 3.17
4: O1-C2-N3-C4 3°; C2-N3-C4-C5 19°; O1-C2-C13-N14 177° | 4.32

### O=C(Nc1cccc2c1ccc1ccccc12)N1CCCNC1

1: O1-C2-N3-C4 138°; C2-N3-C4-C5 -17°; O1-C2-N18-C19 2° | 0.00
2: O1-C2-N3-C4 139°; C2-N3-C4-C5 139°; O1-C2-N18-C19 -12° | 0.38
3: O1-C2-N3-C4 142°; C2-N3-C4-C5 135°; O1-C2-N18-C19 -1° | 0.97
4: O1-C2-N3-C4 -5°; C2-N3-C4-C5 -33°; O1-C2-N18-C19 146° | 1.81
5: O1-C2-N3-C4 -135°; C2-N3-C4-C5 8°; O1-C2-N18-C19 1° | 2.27

### O=C(Nc1cccc2c3c(ccc12)NCC3)[C@@H]1CCCOCC1

1: O1-C2-N3-C4 0°; C2-N3-C4-C5 10°; O1-C2-C17-C18 -127°; hydrogen bond N3-H···O21 2.07 Å | 0.00
2: O1-C2-N3-C4 2°; C2-N3-C4-C5 7°; O1-C2-C17-C18 50° | 0.78
3: O1-C2-N3-C4 -4°; C2-N3-C4-C5 29°; O1-C2-C17-C18 98° | 0.90
4: O1-C2-N3-C4 5°; C2-N3-C4-C5 -15°; O1-C2-C17-C18 25° | 1.52
5: O1-C2-N3-C4 4°; C2-N3-C4-C5 10°; O1-C2-C17-C18 26° | 1.53

### O=C(Nc1cccc2cc[nH]c12)c1cccc2ncnnc12

1: O1-C2-N3-C4 -3°; C2-N3-C4-C5 -157°; O1-C2-C13-C14 -2°; hydrogen bond N3-H···N21 1.87 Å; hydrogen bond N11-H···O1 1.87 Å | 0.00
2: O1-C2-N3-C4 0°; C2-N3-C4-C5 -180°; O1-C2-C13-C14 0°; hydrogen bond N3-H···N21 1.85 Å; hydrogen bond N11-H···O1 1.83 Å | 0.06
3: O1-C2-N3-C4 0°; C2-N3-C4-C5 0°; O1-C2-C13-C14 0°; hydrogen bond N3-H···N21 1.84 Å | 2.45
4: O1-C2-N3-C4 1°; C2-N3-C4-C5 152°; O1-C2-C13-C14 -92°; hydrogen bond N11-H···O1 1.93 Å | 7.16